# Bond dissociation enthalpies, computed (isolated molecules, 298.15 K, machine-learned potential, ±0.6 kcal/mol)

## C#CCC=Cc1cccc(C(=O)O)c1

bond: radicals formed, bond dissociation enthalpy (kcal/mol)
C-C: [C]#C + [CH2]C=Cc1cccc(C(=O)O)c1, 105.9
C-C: C#C[CH2] + [CH]=Cc1cccc(C(=O)O)c1, 89.8
C-C: [CH]=CCC#C + O=C(O)c1c[c]ccc1, 118.0
C-C: C#CCC=Cc1c[c]ccc1 + O=[C]O, 106.9
C-O: C#CCC=Cc1cccc([C]=O)c1 + [OH], 109.6
C-H: [C]#CCC=Cc1cccc(C(=O)O)c1 + [H], 133.4
C-H: C#C[CH]C=Cc1cccc(C(=O)O)c1 + [H], 75.5
C-H: C#CC[C]=Cc1cccc(C(=O)O)c1 + [H], 109.6
C-H: C#CCC=[C]c1cccc(C(=O)O)c1 + [H], 105.3
C-H: C#CCC=Cc1[c]ccc(C(=O)O)c1 + [H], 113.1
C-H: C#CCC=Cc1c[c]cc(C(=O)O)c1 + [H], 113.0
C-H: C#CCC=Cc1cc[c]c(C(=O)O)c1 + [H], 114.2
O-H: C#CCC=Cc1cccc(C([O])=O)c1 + [H], 109.4
C-H: C#CCC=Cc1[c]c(C(=O)O)ccc1 + [H], 113.1

## CC(=O)Nc1cc(S(C)(=O)=O)n[nH]1

C-C: [CH3] + CS(=O)(=O)c1cc(N[C]=O)[nH]n1, 92.1
C-N: C[C]=O + CS(=O)(=O)c1cc([NH])[nH]n1, 82.3
C-N: CC([NH])=O + CS(=O)(=O)c1c[c][nH]n1, 119.7
C-S: CC(=O)Nc1c[c]n[nH]1 + C[S](=O)=O, 85.5
C-S: CC(=O)Nc1cc([S](=O)=O)n[nH]1 + [CH3], 73.3
C-H: [CH2]C(=O)Nc1cc(S(C)(=O)=O)n[nH]1 + [H], 98.0
N-H: CC(=O)[N]c1cc(S(C)(=O)=O)n[nH]1 + [H], 93.6
C-H: CC(=O)Nc1[c]c(S(C)(=O)=O)n[nH]1 + [H], 123.0
C-H: [CH2]S(=O)(=O)c1cc(NC(C)=O)[nH]n1 + [H], 104.8
N-H: CC(=O)NC1=CC(S(C)(=O)=O)=N[N]1 + [H], 99.6

## C#CCCC(O)O

C-C: [C]#C + [CH2]CC(O)O, 125.4
C-C: C#C[CH2] + [CH2]C(O)O, 80.6
C-C: C#CC[CH2] + O[CH]O, 92.8
C-O: C#CCC[CH]O + [OH], 99.5
C-H: [C]#CCCC(O)O + [H], 133.4
C-H: C#C[CH]CC(O)O + [H], 89.2
C-H: C#CC[CH]C(O)O + [H], 101.7
C-H: C#CCC[C](O)O + [H], 96.2
O-H: C#CCCC([O])O + [H], 105.8

## C#CC=NC(=O)Cc1ccc(C#N)cc1

C-C: [C]#C + [CH]=NC(=O)Cc1ccc(C#N)cc1, 124.9
C-N: C#CC=[N] + N#Cc1ccc(C[C]=O)cc1, 78.8
C-C: C#CC=N[C]=O + [CH2]c1ccc(C#N)cc1, 50.9
C-C: C#CC=NC([CH2])=O + N#Cc1cc[c]cc1, 98.0
C-C: C#CC=NC(=O)Cc1cc[c]cc1 + [C]#N, 133.9
C-H: [C]#CC=NC(=O)Cc1ccc(C#N)cc1 + [H], 133.5
C-H: C#C[C]=NC(=O)Cc1ccc(C#N)cc1 + [H], 95.4
C-H: C#CC=NC(=O)[CH]c1ccc(C#N)cc1 + [H], 83.9
C-H: C#CC=NC(=O)Cc1[c]cc(C#N)cc1 + [H], 113.6
C-H: C#CC=NC(=O)Cc1c[c]c(C#N)cc1 + [H], 114.4

## CN(C)C(=O)CBr

C-N: [CH3] + C[N]C(=O)CBr, 88.6
C-N: C[N]C + O=[C]CBr, 90.0
C-C: CN(C)[C]=O + [CH2]Br, 82.6
C-Br: [CH2]C(=O)N(C)C + [Br], 65.5
C-H: [CH2]N(C)C(=O)CBr + [H], 92.6
C-H: CN(C)C(=O)[CH]Br + [H], 95.6

## CC(=O)CC(=O)c1cccc(CN)c1

C-C: [CH3] + NCc1cccc(C(=O)C[C]=O)c1, 86.4
C-C: C[C]=O + [CH2]C(=O)c1cccc(CN)c1, 77.7
C-C: [CH2]C(C)=O + NCc1cccc([C]=O)c1, 78.0
C-C: CC(=O)C[C]=O + NCc1c[c]ccc1, 99.4
C-C: CC(=O)CC(=O)c1c[c]ccc1 + [CH2]N, 95.7
C-N: [CH2]c1cccc(C(=O)CC(C)=O)c1 + [NH2], 73.6
C-H: [CH2]C(=O)CC(=O)c1cccc(CN)c1 + [H], 96.4
C-H: CC(=O)[CH]C(=O)c1cccc(CN)c1 + [H], 92.5
C-H: CC(=O)CC(=O)c1[c]ccc(CN)c1 + [H], 112.9
C-H: CC(=O)CC(=O)c1c[c]cc(CN)c1 + [H], 112.5
C-H: CC(=O)CC(=O)c1cc[c]c(CN)c1 + [H], 112.7
C-H: CC(=O)CC(=O)c1cccc([CH]N)c1 + [H], 79.0
N-H: CC(=O)CC(=O)c1cccc(C[NH])c1 + [H], 100.0
C-H: CC(=O)CC(=O)c1[c]c(CN)ccc1 + [H], 111.9

## C[Si](C)(C)C=CC=N

C-Si: [CH3] + C[Si](C)C=CC=N, 89.6
C-Si: C[Si](C)C + [CH]=CC=N, 101.9
C-C: [CH]=C[Si](C)(C)C + [CH]=N, 99.3
C-H: [CH2][Si](C)(C)C=CC=N + [H], 101.5
C-H: C[Si](C)(C)[C]=CC=N + [H], 102.1
C-H: C[Si](C)(C)C=[C]C=N + [H], 100.5
C-H: C[Si](C)(C)C=C[C]=N + [H], 96.8
N-H: C[Si](C)(C)C=CC=[N] + [H], 89.9

## O=C(Cc1ccccc1)c1cccc([N+](=O)[O-])c1

C-C: O=[C]c1cccc([N+](=O)[O-])c1 + [CH2]c1ccccc1, 73.6
C-C: [CH2]C(=O)c1cccc([N+](=O)[O-])c1 + [c]1ccccc1, 97.3
C-C: O=[C]Cc1ccccc1 + O=[N+]([O-])c1c[c]ccc1, 98.9
C-H: O=C([CH]c1ccccc1)c1cccc([N+](=O)[O-])c1 + [H], 84.1
C-H: O=C(Cc1[c]cccc1)c1cccc([N+](=O)[O-])c1 + [H], 112.7
C-H: O=C(Cc1c[c]ccc1)c1cccc([N+](=O)[O-])c1 + [H], 112.8
C-H: O=C(Cc1cc[c]cc1)c1cccc([N+](=O)[O-])c1 + [H], 113.1
C-H: O=C(Cc1ccccc1)c1[c]ccc([N+](=O)[O-])c1 + [H], 113.1
C-H: O=C(Cc1ccccc1)c1c[c]cc([N+](=O)[O-])c1 + [H], 113.5
C-H: O=C(Cc1ccccc1)c1cc[c]c([N+](=O)[O-])c1 + [H], 115.7
C-H: O=C(Cc1ccccc1)c1[c]c([N+](=O)[O-])ccc1 + [H], 113.5
C-N: O=C(Cc1ccccc1)c1c[c]ccc1 + O=[N+][O-], 73.3